**Reaction thermochemistry (computed, gas phase, 298.15 K, ±0.02 eV)**

reaction: type | reaction enthalpy (eV) | Gibbs energy of reaction (eV) | log10 K
[C-]#[N+]CC(C)(C)C + chlorine (ClCl) ⇌ [C-]#[N+]CC(C)(C)CCl + hydrogen chloride (Cl): chlorination of a saturated carbon | -1.231 | -1.206 | 20.4
[C-]#[N+]CC(C)(C)C + methane (C) ⇌ neopentane (CC(C)(C)C) + methyl isocyanide ([C-]#[N+]C): exchange of groups with methane | 0.213 | 0.222 | -3.8
[C-]#[N+]CC(C)(C)C + chlorine (ClCl) ⇌ [C-]#[N+]C(Cl)C(C)(C)C + hydrogen chloride (Cl): chlorination of a saturated carbon | -1.111 | -1.082 | 18.3
[C-]#[N+]CC(C)(C)C + methane (C) ⇌ ethane (CC) + [C-]#[N+]CC(C)C: exchange of groups with methane | 0.245 | 0.189 | -3.2
[C-]#[N+]CC(C)(C)C ⇌ CC(C)(C)CC#N: rearrangement of the isocyanide to the nitrile | -0.985 | -0.977 | 16.5